Effects of one substituent, computed (gas phase, 298.15 K, ±0.5 kcal/mol)

Bond dissociation enthalpy:

{"substituent": "4-methylphenyl", "molecule": "Cc1ccc(NC(=O)NCN)cc1", "product": "Cc1ccc([NH])cc1 + NCN[C]=O", "bond_dissociation_enthalpy_kcal_per_mol": 80.5}
{"substituent": "nitro", "molecule": "NCNC(=O)N[N+](=O)[O-]", "product": "NCN[C]=O + [NH][N+](=O)[O-]", "bond_dissociation_enthalpy_kcal_per_mol": 93.6}
{"substituent": "hydroxymethyl", "molecule": "NCNC(=O)NCO", "product": "NCN[C]=O + [NH]CO", "bond_dissociation_enthalpy_kcal_per_mol": 96.3}
{"substituent": "difluoromethyl", "molecule": "NCNC(=O)NC(F)F", "product": "NCN[C]=O + [NH]C(F)F", "bond_dissociation_enthalpy_kcal_per_mol": 97.8}
{"substituent": "trimethylsilyl", "molecule": "C[Si](C)(C)NC(=O)NCN", "product": "C[Si](C)(C)[NH] + NCN[C]=O", "bond_dissociation_enthalpy_kcal_per_mol": 104.9}

Proton affinity:

{"substituent": "cyano", "molecule": "C=CC(CO)OC(=O)CC#N", "product": "C=CC(CO)[OH+]C(=O)CC#N", "proton_affinity_kcal_per_mol": 178.4}
{"substituent": "bromo", "molecule": "C=CC(CO)OC(=O)CBr", "product": "C=CC(CO)[OH+]C(=O)CBr", "proton_affinity_kcal_per_mol": 188.8}
{"substituent": "H", "molecule": "C=CC(CO)OC(C)=O", "product": "C=CC(CO)[OH+]C(C)=O", "proton_affinity_kcal_per_mol": 189.5}
{"substituent": "ethyl", "molecule": "C=CC(CO)OC(=O)CCC", "product": "C=CC(CO)[OH+]C(=O)CCC", "proton_affinity_kcal_per_mol": 189.8}
{"substituent": "dihydroxyboryl", "molecule": "C=CC(CO)OC(=O)CB(O)O", "product": "C=CC(CO)[OH+]C(=O)CB(O)O", "proton_affinity_kcal_per_mol": 193.4}

{"substituent": "carboxy", "molecule": "O=C(O)NC(=O)NCCO", "product": "O=C(O)NC(=[OH+])NCCO", "proton_affinity_kcal_per_mol": 213.2}
{"substituent": "trifluoromethoxy", "molecule": "O=C(NCCO)NOC(F)(F)F", "product": "OCCNC(=[OH+])NOC(F)(F)F", "proton_affinity_kcal_per_mol": 214.8}
{"substituent": "H", "molecule": "NC(=O)NCCO", "product": "NC(=[OH+])NCCO", "proton_affinity_kcal_per_mol": 219.7}
{"substituent": "ethyl", "molecule": "CCNC(=O)NCCO", "product": "CCNC(=[OH+])NCCO", "proton_affinity_kcal_per_mol": 228.5}
{"substituent": "methoxymethyl", "molecule": "COCNC(=O)NCCO", "product": "COCNC(=[OH+])NCCO", "proton_affinity_kcal_per_mol": 229.3}